# Conformers, calculated (gas phase, atoms numbered as in the SMILES, hydrogens last, machine-learned potential, ±0.1 kcal/mol)

## CCCOC(=S)Cc1ccco1

| conformer | shape | relative energy (kcal/mol) |
| --- | --- | --- |
| 1 | C1-C2-C3-O4 63°; C2-C3-O4-C5 -175°; C3-O4-C5-S6 -3°; O4-C5-C7-C8 -73°; C5-C7-C8-C9 -99° | 0.00 |
| 2 | C1-C2-C3-O4 -59°; C2-C3-O4-C5 -84°; C3-O4-C5-S6 -6°; O4-C5-C7-C8 -70°; C5-C7-C8-C9 -89° | 0.33 |
| 3 | C1-C2-C3-O4 63°; C2-C3-O4-C5 179°; C3-O4-C5-S6 1°; O4-C5-C7-C8 45°; C5-C7-C8-C9 -117° | 0.39 |
| 4 | C1-C2-C3-O4 64°; C2-C3-O4-C5 -179°; C3-O4-C5-S6 2°; O4-C5-C7-C8 89°; C5-C7-C8-C9 105° | 0.52 |
| 5 | C1-C2-C3-O4 178°; C2-C3-O4-C5 -179°; C3-O4-C5-S6 -2°; O4-C5-C7-C8 -61°; C5-C7-C8-C9 111° | 0.67 |

## CCCOC(=S)Cc1ccncc1

| conformer | shape | relative energy (kcal/mol) |
| --- | --- | --- |
| 1 | C1-C2-C3-O4 65°; C2-C3-O4-C5 -173°; C3-O4-C5-S6 -2°; O4-C5-C7-C8 -69°; C5-C7-C8-C9 -82° | 0.00 |
| 2 | C1-C2-C3-O4 66°; C2-C3-O4-C5 -177°; C3-O4-C5-S6 -2°; O4-C5-C7-C8 -76°; C5-C7-C8-C9 -89° | 0.04 |
| 3 | C1-C2-C3-O4 -60°; C2-C3-O4-C5 -85°; C3-O4-C5-S6 -3°; O4-C5-C7-C8 -78°; C5-C7-C8-C9 -87° | 0.28 |
| 4 | C1-C2-C3-O4 -63°; C2-C3-O4-C5 -180°; C3-O4-C5-S6 -2°; O4-C5-C7-C8 -77°; C5-C7-C8-C9 -91° | 0.31 |
| 5 | C1-C2-C3-O4 -63°; C2-C3-O4-C5 -176°; C3-O4-C5-S6 -2°; O4-C5-C7-C8 -70°; C5-C7-C8-C9 -86° | 0.35 |